## Enthalpies of isomers, computed (isolated molecules, 298.15 K, machine-learned potential, ±0.2 kcal/mol)

### C17H22F3N

isomer	enthalpy above the lowest of these (kcal/mol)
NCC[C@H](c1ccccc1)[C@H]1C[C@H]2C[C@H](C(F)(F)F)C[C@H]21	0.0
NCC[C@H](c1ccccc1)[C@H]1C[C@@H]2C[C@H](C(F)(F)F)C[C@@H]21	2.7
NCC[C@H](c1ccccc1)[C@H]1C[C@H]2C[C@@H](C(F)(F)F)C[C@H]21	2.9
NCC[C@H](c1ccccc1)[C@H]1C[C@@H]2C[C@@H](C(F)(F)F)C[C@H]21	21.2

### C7H9NO6

isomer	enthalpy above the lowest of these (kcal/mol)
COC(=O)/C=N/OC(=O)CCC(=O)O	0.0
COC(=O)/C=N\OC(=O)CCC(=O)O	3.0

### C5H9FO3S

isomer	enthalpy above the lowest of these (kcal/mol)
CS(=O)(=O)/C=C/OCCF	0.0
CS(=O)(=O)/C=C\OCCF	3.6